Geometry and vibrations, computed (gas phase, Å, at the energy minimum):

NC[C@@H]1CCC(=O)[C@H](O)C1, C7H13NO2:

Frequencies (harmonic, cm-1): 72, 99, 151, 163, 211, 248, 303, 322, 387, 395, 422, 452, 468, 563, 614, 709, 758, 819, 857, 885, 928, 976, 998, 1006, 1066, 1089, 1092, 1118, 1141, 1150, 1190, 1199, 1262, 1273, 1284, 1304, 1324, 1345, 1348, 1373, 1389, 1403, 1431, 1449, 1478, 1496, 1510, 1518, 1661, 1771, 2978, 2983, 2987, 3025, 3031, 3038, 3061, 3090, 3115, 3122, 3505, 3592, 3711
Zero-point energy: 531 kJ/mol
Entropy at 298.15 K (vibrations below 60 cm^-1 counted as 60): 407.6 J/(mol K)
Rotational constants (GHz): 2.614, 0.817, 0.662

23
C7H13NO2
N 1.978 -0.591 2.311
C 1.495 0.490 1.454
C 0.265 0.053 0.672
C 0.579 -1.106 -0.270
C -0.662 -1.553 -1.049
C -1.287 -0.376 -1.744
O -1.519 -0.330 -2.934
C -1.583 0.825 -0.867
O -2.082 1.887 -1.630
C -0.317 1.225 -0.112
H 1.331 -0.742 3.075
H 2.863 -0.341 2.731
H 1.257 1.407 2.005
H 2.290 0.738 0.747
H -0.489 -0.287 1.396
H 0.994 -1.941 0.290
H 1.349 -0.780 -0.977
H -1.398 -1.960 -0.350
H -0.433 -2.317 -1.789
H -2.336 0.505 -0.133
H -2.156 1.546 -2.532
H -0.555 2.062 0.545
H 0.415 1.584 -0.842

FC(F)(F)c1ccc(Br)cn1, C6H3BrF3N:

Frequencies (harmonic, cm-1): 34, 67, 144, 206, 230, 267, 373, 412, 413, 447, 498, 584, 595, 637, 719, 780, 803, 861, 952, 991, 1029, 1104, 1122, 1147, 1208, 1210, 1266, 1322, 1367, 1402, 1510, 1613, 1627, 3195, 3213, 3232
Zero-point energy: 219 kJ/mol
Entropy at 298.15 K (vibrations below 60 cm^-1 counted as 60): 409.7 J/(mol K)
Rotational constants (GHz): 2.897, 0.304, 0.289

14
C6H3BrF3N
F -1.466 -1.724 1.994
C -0.197 -1.513 1.646
F 0.449 -1.068 2.730
F 0.333 -2.691 1.319
C -0.095 -0.528 0.506
C 0.598 0.665 0.644
C 0.650 1.521 -0.450
C 0.005 1.130 -1.611
Br 0.025 2.230 -3.135
C -0.668 -0.089 -1.653
N -0.717 -0.909 -0.609
H 1.082 0.918 1.574
H 1.175 2.463 -0.400
H -1.176 -0.406 -2.554

CN(C)C(=O)Cc1ccc(F)cc1, C10H12FNO:

Frequencies (harmonic, cm-1): 28, 43, 73, 83, 108, 133, 171, 220, 265, 325, 360, 414, 423, 427, 450, 477, 521, 597, 647, 692, 710, 770, 807, 834, 850, 872, 951, 964, 987, 1006, 1036, 1085, 1111, 1129, 1144, 1177, 1179, 1221, 1238, 1265, 1299, 1310, 1323, 1344, 1437, 1441, 1453, 1474, 1492, 1497, 1506, 1515, 1550, 1552, 1642, 1659, 1716, 3020, 3024, 3069, 3092, 3097, 3121, 3173, 3175, 3176, 3183, 3215, 3216
Zero-point energy: 536 kJ/mol
Entropy at 298.15 K (vibrations below 60 cm^-1 counted as 60): 471.4 J/(mol K)
Rotational constants (GHz): 1.654, 0.418, 0.408

25
C10H12FNO
C 1.962 0.798 0.201
N 1.863 -0.507 0.818
C 2.394 -0.602 2.164
C 1.036 -1.499 0.383
O 0.818 -2.502 1.048
C 0.356 -1.316 -0.964
C -0.813 -0.363 -0.869
C -0.998 0.646 -1.810
C -2.077 1.521 -1.726
C -2.965 1.369 -0.679
F -4.008 2.211 -0.585
C -2.818 0.378 0.275
C -1.736 -0.488 0.172
H 1.277 1.513 0.664
H 2.980 1.167 0.320
H 1.741 0.750 -0.858
H 2.396 -1.641 2.469
H 1.785 -0.028 2.867
H 3.408 -0.206 2.177
H 0.011 -2.308 -1.246
H 1.055 -0.975 -1.727
H -0.295 0.754 -2.626
H -2.231 2.306 -2.452
H -3.538 0.291 1.074
H -1.603 -1.270 0.908

CC(=O)N(C(=O)O)C(F)(F)F, C4H4F3NO3:

Frequencies (harmonic, cm-1): 56, 87, 100, 151, 233, 256, 288, 345, 406, 428, 450, 477, 554, 588, 619, 650, 710, 773, 787, 846, 971, 1049, 1064, 1073, 1211, 1224, 1268, 1300, 1365, 1417, 1482, 1493, 1502, 1737, 1891, 3078, 3163, 3181, 3339
Zero-point energy: 249 kJ/mol
Entropy at 298.15 K (vibrations below 60 cm^-1 counted as 60): 411.3 J/(mol K)
Rotational constants (GHz): 1.396, 1.229, 0.760

15
C4H4F3NO3
C 1.230 1.526 0.191
C -0.157 0.978 0.023
O -1.094 1.737 -0.155
N -0.378 -0.409 0.020
C -1.515 -1.002 -0.673
O -1.457 -2.123 -1.070
O -2.551 -0.206 -0.803
C 0.633 -1.338 0.443
F 1.381 -0.783 1.397
F 0.093 -2.421 0.959
F 1.444 -1.692 -0.547
H 1.223 2.510 -0.265
H 1.463 1.628 1.247
H 1.986 0.898 -0.271
H -2.302 0.697 -0.497